**Calculated enthalpies of isomers (gas phase, 298.15 K, machine-learned potential, ±0.03 eV)**

C9H8N8S:

isomer                        relative enthalpy (eV)
Nc1cnn(CSc2nnc3ncccc3n2)n1    0.409
C1Cc2nc3nnn(Cc4nnsn4)c3nc2C1  0.000

C7H14N4O4:

isomer                                   relative enthalpy (eV)
NC[C@@H](C(N)=O)[C@@H]1CON(C=O)[C@H]1NO  1.401
COC(=O)OCNN[C@@H]1CN[C@H]1C(N)=O         0.000

C11H16N2O3Si:

isomer                                         relative enthalpy (eV)
C[C@@H](C(=O)O)[Si](C)(C)c1ccncc1/C=N/O        0.000
C[Si](C)(C)[C@@H](Cc1ccc([N+](=O)[O-])cc1)N=O  3.754
C[Si](C)(C)C[C@@H](N=O)c1ccc([N+](=O)[O-])cc1  3.765